Geometry and vibrations, computed (isolated molecules, Å, at the energy minimum)

O=C(O)C[C@H]1COC(=O)[C@H]1C(=O)O, C7H8O6:

Vibrational wavenumbers, cm⁻¹: 48, 59, 79, 104, 131, 188, 197, 252, 322, 355, 425, 433, 498, 531, 590, 624, 654, 666, 696, 735, 774, 823, 857, 899, 926, 936, 1004, 1020, 1039, 1089, 1152, 1167, 1216, 1224, 1235, 1244, 1270, 1303, 1318, 1344, 1386, 1410, 1442, 1461, 1472, 1532, 1801, 1811, 1841, 3030, 3048, 3081, 3111, 3134, 3174, 3484, 3771
Zero-point energy: 4.303 eV
Entropy at 298.15 K (vibrations below 60 cm^-1 counted as 60): 449.8 J/(mol K)
Rotational constants (GHz): 1.232, 0.571, 0.453

21
O=C(O)C[C@H]1COC(=O)[C@H]1C(=O)O
H -2.1202 3.6974 0.4812
H 1.8529 -1.4304 0.2392
O -0.8421 -1.7894 0.9665
H 0.7218 -2.3914 -2.1743
H 1.2406 0.7504 1.0058
O 1.9643 0.3355 -1.9606
H -1.1645 -0.0797 2.0569
O -1.8430 2.9845 -0.1083
C -0.4786 1.0700 -0.2385
C 0.4414 0.1620 0.5647
O 1.2481 -1.6721 -2.5794
H 0.3353 -0.9493 2.4418
C -0.3194 -0.6137 1.6389
C 0.9768 -1.0064 -0.2647
C -0.9972 2.2104 0.5920
H -1.3363 0.5243 -0.6409
O -0.7048 2.4292 1.7396
O -0.3385 -2.9749 -0.8591
H 0.0503 1.4938 -1.0917
C -0.1185 -2.0456 -0.1228
C 1.4314 -0.7046 -1.6863

O=C(O)C[C@H]1COC(=O)[C@@H]1C(=O)O, C7H8O6:

Vibrational wavenumbers, cm⁻¹: 43, 49, 78, 102, 146, 192, 225, 260, 284, 333, 422, 432, 519, 538, 583, 611, 648, 662, 687, 718, 755, 803, 851, 886, 930, 961, 998, 1049, 1068, 1117, 1152, 1176, 1213, 1229, 1259, 1268, 1274, 1311, 1327, 1375, 1386, 1424, 1445, 1453, 1465, 1528, 1800, 1807, 1837, 3050, 3059, 3066, 3091, 3106, 3154, 3511, 3768
Zero-point energy: 4.307 eV
Entropy at 298.15 K (vibrations below 60 cm^-1 counted as 60): 448.9 J/(mol K)
Rotational constants (GHz): 1.199, 0.607, 0.476

21
O=C(O)C[C@H]1COC(=O)[C@@H]1C(=O)O
O 1.7464 -2.5063 -1.4223
H 0.8824 -2.7267 -1.8241
C 0.2292 -0.8183 -0.5828
H 1.4840 1.0176 1.2285
C 0.1808 2.2381 0.1114
H -2.0937 0.6767 0.0877
O -0.9334 -2.6255 -1.7240
H -2.2541 -0.3606 1.5302
H 0.5241 4.0549 -0.1395
H 0.2735 -0.0525 -1.3633
O -0.3673 2.1319 -0.9577
H 0.0291 1.4826 2.0736
C -0.9394 -1.7113 -0.9389
O -2.0220 -1.3549 -0.2442
C -0.2052 -0.2041 0.7434
O 2.4526 -1.1477 0.1865
O 0.6834 3.4019 0.5540
H 0.0695 -0.9068 1.5327
C 1.5794 -1.5125 -0.5542
C 0.4064 1.1367 1.1098
C -1.7259 -0.2134 0.5932

CC(=O)N[C@]1(S)[C@H](C#N)N[C@](Nc2ccccc2)(C(F)F)[C@H]1N, C14H17F2N5OS:

Vibrational wavenumbers, cm⁻¹: 11, 24, 31, 46, 63, 80, 95, 101, 104, 109, 141, 157, 177, 183, 222, 241, 259, 271, 291, 323, 332, 344, 366, 375, 395, 413, 428, 444, 478, 517, 522, 535, 548, 579, 593, 610, 630, 637, 644, 685, 707, 720, 732, 770, 778, 826, 847, 857, 871, 913, 922, 941, 977, 985, 996, 1002, 1008, 1015, 1025, 1040, 1052, 1063, 1098, 1103, 1107, 1132, 1154, 1164, 1172, 1181, 1200, 1210, 1240, 1260, 1280, 1298, 1318, 1328, 1338, 1359, 1366, 1393, 1410, 1415, 1427, 1463, 1481, 1493, 1495, 1534, 1536, 1550, 1641, 1654, 1678, 1737, 2295, 2686, 3061, 3076, 3121, 3131, 3146, 3152, 3168, 3184, 3194, 3209, 3224, 3490, 3496, 3517, 3570, 3583
Zero-point energy: 8.466 eV
Entropy at 298.15 K (vibrations below 60 cm^-1 counted as 60): 652.4 J/(mol K)
Rotational constants (GHz): 0.432, 0.158, 0.149

40
CC(=O)N[C@]1(S)[C@H](C#N)N[C@](Nc2ccccc2)(C(F)F)[C@H]1N
C -0.0346 -0.4899 -2.0159
C -1.8547 1.6791 -1.1054
H -0.8764 0.2314 1.9007
H -1.0108 -0.4727 -2.4964
N -0.6454 1.3241 -0.4700
H -5.1636 2.8703 -2.7548
C -0.4303 -0.7108 1.5781
H 2.8704 0.5279 2.6767
N -0.8551 -0.9638 0.2086
C -0.0781 0.0020 -0.5705
H 4.2017 -3.6578 0.9466
C -0.8579 -1.7780 2.4792
S 1.5504 0.6053 2.8967
N -1.1098 -2.6664 3.1754
C -2.9806 0.8516 -1.1067
F 0.4367 -1.7720 -2.0542
C -3.1248 3.3682 -2.2849
H -2.9337 -0.1151 -0.6304
H 2.9900 1.1856 -0.0736
N 1.9889 1.3248 -0.0494
H 1.2952 -2.5070 2.2328
H -5.0198 0.6320 -1.7031
H 1.9524 -0.6904 -0.4441
C -4.2427 2.5405 -2.2966
C 3.6779 -3.2947 1.8277
N 1.7562 -1.8137 1.6619
H -3.1689 4.3481 -2.7391
H -1.0702 3.5843 -1.7071
C -1.9408 2.9403 -1.7019
C -4.1580 1.2849 -1.7081
H 4.4060 -3.1890 2.6288
C 3.1098 -1.9368 1.5169
C 1.1108 -0.5252 1.5354
H 2.9187 -4.0162 2.1187
C 1.3441 0.0428 0.0771
H 1.7951 1.8959 0.7653
H -0.5618 -1.8986 -0.0599
F 0.8193 0.2718 -2.7312
O 3.8036 -1.0040 1.1445
H 0.0909 1.9912 -0.6674

CC(=O)N[C@]1(S)[C@@H](C#N)N[C@](Nc2ccccc2)(C(F)F)[C@@H]1N, C14H17F2N5OS:

Vibrational wavenumbers, cm⁻¹: 23, 44, 44, 51, 71, 88, 94, 106, 131, 136, 152, 171, 188, 206, 221, 237, 250, 276, 289, 312, 326, 337, 358, 363, 397, 413, 417, 441, 458, 479, 491, 528, 530, 557, 566, 614, 617, 624, 639, 688, 705, 716, 765, 774, 780, 818, 843, 843, 860, 908, 912, 936, 950, 981, 1000, 1006, 1008, 1014, 1028, 1041, 1052, 1062, 1079, 1106, 1111, 1121, 1140, 1153, 1172, 1188, 1197, 1203, 1232, 1252, 1279, 1297, 1308, 1320, 1334, 1351, 1366, 1395, 1407, 1415, 1439, 1466, 1478, 1486, 1493, 1528, 1534, 1552, 1642, 1655, 1661, 1728, 2291, 2692, 3058, 3060, 3125, 3130, 3142, 3158, 3164, 3185, 3194, 3210, 3226, 3496, 3515, 3604, 3608, 3629
Zero-point energy: 8.462 eV
Entropy at 298.15 K (vibrations below 60 cm^-1 counted as 60): 646.6 J/(mol K)
Rotational constants (GHz): 0.421, 0.182, 0.158

40
CC(=O)N[C@]1(S)[C@@H](C#N)N[C@](Nc2ccccc2)(C(F)F)[C@@H]1N
H -5.6613 0.0915 -0.2114
H -1.8335 1.7935 -2.5905
H -2.0663 -0.4554 2.0645
C 4.1937 -1.2405 -0.9218
S -1.5527 2.2476 -1.3618
H 2.1334 -1.7021 -0.5231
H -0.7318 1.9068 1.0250
C 2.5319 0.3981 -0.3139
N -1.8919 0.5397 2.0073
H 5.5434 1.8569 -0.8806
H -3.7494 1.1896 -0.4879
H -1.4626 0.8284 2.8750
C 2.8838 -0.9291 -0.5708
C 0.2680 -0.0099 0.7279
O -3.0014 -1.7016 0.4713
H -1.7166 -1.3034 -1.4337
C 5.1618 -0.2521 -1.0380
C -3.6834 -0.7378 0.1434
C -5.1785 -0.7301 0.3116
H 1.1696 1.7742 0.2461
N 1.2226 0.7986 0.0051
C -1.7276 0.6670 -0.4892
H 1.8796 -0.9124 1.8897
F 0.1144 -1.4679 2.6188
H 4.4493 -2.2722 -1.1196
N -0.1389 -1.1434 -0.0928
C -1.0159 0.8601 0.9055
C -0.9793 -0.5638 -1.1331
H 6.1734 -0.5053 -1.3191
C -0.2034 -0.2290 -2.3346
H -5.5728 -1.6766 -0.0476
C 0.8804 -0.5090 2.0344
H -5.3975 -0.6544 1.3752
H 3.2411 2.4245 -0.2369
H -0.7444 -1.7441 0.4596
N -3.1515 0.3859 -0.4021
N 0.3363 -0.0194 -3.3357
C 3.5084 1.3927 -0.4295
F 0.9627 0.5336 2.9065
C 4.8068 1.0706 -0.7930

CC(=O)N[C@]1(S)[C@@H](C#N)N[C@@](Nc2ccccc2)(C(F)F)[C@H]1N, C14H17F2N5OS:

Vibrational wavenumbers, cm⁻¹: 10, 28, 47, 63, 72, 79, 92, 98, 109, 123, 128, 165, 191, 206, 229, 239, 268, 281, 289, 318, 329, 338, 373, 377, 386, 419, 441, 458, 484, 499, 516, 530, 552, 583, 590, 604, 619, 625, 636, 643, 692, 712, 724, 743, 767, 822, 833, 852, 874, 914, 918, 926, 947, 987, 990, 1006, 1012, 1016, 1028, 1053, 1061, 1082, 1104, 1112, 1124, 1142, 1150, 1167, 1173, 1179, 1202, 1214, 1223, 1259, 1279, 1295, 1317, 1335, 1346, 1360, 1375, 1377, 1409, 1419, 1432, 1464, 1480, 1495, 1497, 1521, 1537, 1543, 1637, 1656, 1675, 1743, 2297, 2700, 3052, 3061, 3092, 3144, 3155, 3164, 3170, 3182, 3192, 3197, 3211, 3503, 3504, 3566, 3589, 3595
Zero-point energy: 8.469 eV
Entropy at 298.15 K (vibrations below 60 cm^-1 counted as 60): 649.5 J/(mol K)
Rotational constants (GHz): 0.337, 0.185, 0.155

40
CC(=O)N[C@]1(S)[C@@H](C#N)N[C@@](Nc2ccccc2)(C(F)F)[C@H]1N
H -0.7825 -0.4571 2.9958
C -1.9598 1.8602 2.7675
N 1.5125 0.2690 0.9271
H 3.8552 1.3199 0.6066
N -2.2790 1.3858 -0.3028
S -3.2397 -0.4883 1.4318
C -3.4234 2.1175 -2.3200
N -2.6578 2.4377 3.4856
C 3.0510 -1.3141 -2.0800
H -2.9917 2.0861 -3.3169
C 0.3606 -0.5245 1.3090
F 1.7384 -1.8129 2.7160
C -1.0959 1.1645 1.8143
F -0.2861 -2.5445 2.3656
C 3.6313 0.5752 -0.1467
N -0.2242 0.1889 2.4463
O -2.7822 -0.1440 -1.8909
H 5.4909 0.8330 -1.1604
C 2.1215 -1.0552 -1.0739
H -3.5388 -1.1525 0.3086
H 4.9787 -0.8568 -2.9092
C 4.5493 0.3022 -1.1465
H 1.9908 0.5787 1.7610
H 1.1940 -1.6102 -1.0634
C -0.7018 -0.5276 0.1523
C -2.8127 1.0122 -1.5020
C 4.2642 -0.6447 -2.1276
H -1.6598 -1.7813 -1.0833
H -3.2697 3.1034 -1.8886
C 2.4046 -0.0990 -0.0962
C -1.8426 0.4209 0.6825
H -2.5557 2.2887 0.0491
H -0.4607 1.9116 1.3313
H 2.8139 -2.0581 -2.8278
N -1.0376 -1.8568 -0.2883
H -0.2617 -0.0013 -0.6936
C 0.7745 -1.9243 1.7718
H -4.4907 1.9264 -2.4114
H -1.5133 -2.3736 0.4399
H 1.1362 -2.5551 0.9671

O=[N+]([O-])c1ccc(C(F)(F)F)nc1, C6H3F3N2O2:

Vibrational wavenumbers, cm⁻¹: 29, 52, 70, 150, 205, 261, 270, 354, 407, 416, 489, 491, 525, 589, 592, 637, 720, 732, 795, 798, 871, 881, 974, 1007, 1038, 1110, 1135, 1159, 1216, 1218, 1285, 1312, 1361, 1392, 1424, 1515, 1594, 1638, 1656, 3224, 3230, 3241
Zero-point energy: 2.607 eV
Entropy at 298.15 K (vibrations below 60 cm^-1 counted as 60): 427.6 J/(mol K)
Rotational constants (GHz): 2.379, 0.394, 0.360

16
O=[N+]([O-])c1ccc(C(F)(F)F)nc1
N 0.8443 -1.0313 -0.4534
H -1.3660 2.0334 0.4146
F -0.4476 -2.0902 2.6657
O -0.7615 3.1984 -1.5997
C 0.2931 -2.1994 1.5580
C -0.7590 1.1693 0.1951
O 0.5198 2.1098 -2.9717
N -0.0962 2.2276 -1.9248
C 0.7570 0.0060 -1.2796
H 1.3225 -0.0300 -2.1983
H -1.2115 0.0594 1.9862
C -0.0328 1.1090 -0.9782
F -0.0933 -3.3013 0.9207
C 0.1416 -0.9780 0.6773
F 1.5589 -2.3654 1.9335
C -0.6695 0.0827 1.0546